Electron affinities of radicals (calculated, gas phase, 298.15 K, machine-learned potential, ±0.6 kcal/mol)

radical	anion	electron affinity (kcal/mol)
O=C([N]CCO)c1cccc(C(F)(F)F)c1	O=C([N-]CCO)c1cccc(C(F)(F)F)c1	81.9
O=C([N]CCO)c1cccc(CO)c1	O=C([N-]CCO)c1cccc(CO)c1	77.8
[O]CCNC(=O)c1cccc(CO)c1	O=C(NCC[O-])c1cccc(CO)c1	64.2
[O]Cc1cccc(C(=O)NCCO)c1	O=C(NCCO)c1cccc(C[O-])c1	60.6
O=C([N]CCO)c1cccc(Cl)c1	O=C([N-]CCO)c1cccc(Cl)c1	79.8
[O]CCNC(=O)c1cccc(Cl)c1	O=C(NCC[O-])c1cccc(Cl)c1	64.6